**Bond lengths and angles (computed, gas phase, atoms numbered as in the SMILES, hydrogens last)**

**NS(=O)(=O)c1cc2nnoc2cn1**

bond	length (Å)
N1-S2	1.624
S2=O3	1.421
S2=O4	1.425
S2-C5	1.781
C5:C6	1.382
C6:C7	1.390
C7:N8	1.391
N8:N9	1.240
N9:O10	1.474
O10:C11	1.331
C11:C12	1.398
C12:N13	1.323
N13:C5	1.345
C11:C7	1.382
N1-H14	1.009
N1-H15	1.010
C6-H16	1.079
C12-H17	1.080

angle	value (degrees)
N1-S2-O3	106.9
N1-S2-O4	107.3
N1-S2-C5	105.9
O3-S2-O4	122.4
O3-S2-C5	107.0
O4-S2-C5	106.3
S2-C5-C6	119.3
S2-C5-N13	114.7
C6-C5-N13	126.0
C5-C6-C7	113.8
C6-C7-N8	132.3
C6-C7-C11	121.2
N8-C7-C11	106.5
C7-N8-N9	110.2

**NS(=O)(=O)c1cc[nH]c1CCC[C@@H](O)NS(=O)(=O)c1nnns1**

bond	length (Å)
N1-S2	1.636
S2=O3	1.435
S2=O4	1.422
S2-C5	1.729
C5:C6	1.427
C6:C7	1.366
C7:N8	1.374
N8:C9	1.363
C9-C10	1.491
C10-C11	1.533
C11-C12	1.525
C12-C13	1.524
C13-O14	1.401
C13-N15	1.470
N15-S16	1.596
S16=O17	1.421
S16=O18	1.421
S16-C19	1.784
C19:N20	1.308
N20:N21	1.358
N21:N22	1.278
N22:S23	1.675
C9:C5	1.385
S23:C19	1.686
N1-H24	1.010
N1-H25	1.010
C6-H26	1.076
C7-H27	1.074
N8-H28	1.004
C10-H29	1.093
C10-H30	1.085
C11-H31	1.092
C11-H32	1.092
C12-H33	1.090
C12-H34	1.091
C13-H35	1.091
O14-H36	0.968
N15-H37	1.023

angle	value (degrees)
N1-S2-O3	105.1
N1-S2-O4	105.5
N1-S2-C5	108.7
O3-S2-O4	121.4
O3-S2-C5	107.6
O4-S2-C5	108.1
S2-C5-C6	124.2
S2-C5-C9	127.2
C6-C5-C9	108.7
C5-C6-C7	106.5
C6-C7-N8	107.7
C7-N8-C9	111.2
N8-C9-C10	121.8
N8-C9-C5	105.8

**NS(=O)(=O)c1cc[nH]c1/N=N/c1nnco1**

bond	length (Å)
N1-S2	1.627
S2=O3	1.423
S2=O4	1.422
S2-C5	1.755
C5:C6	1.405
C6:C7	1.384
C7:N8	1.358
N8:C9	1.367
C9-N10	1.366
N10=N11	1.270
N11-C12	1.382
C12:N13	1.294
N13:N14	1.395
N14:C15	1.288
C15:O16	1.352
C9:C5	1.392
O16:C12	1.356
N1-H17	1.010
N1-H18	1.013
C6-H19	1.075
C7-H20	1.075
N8-H21	1.006
C15-H22	1.074

angle	value (degrees)
N1-S2-O3	107.2
N1-S2-O4	106.7
N1-S2-C5	106.5
O3-S2-O4	122.2
O3-S2-C5	106.2
O4-S2-C5	107.2
S2-C5-C6	125.9
S2-C5-C9	126.4
C6-C5-C9	107.6
C5-C6-C7	106.7
C6-C7-N8	108.8
C7-N8-C9	109.3
N8-C9-N10	125.5
N8-C9-C5	107.6